Calculated positions (bohr), relaxed positions (bohr), forces (hartree/bohr, ±0.00018) and work on the way back, half of force times distance (hartree), distorted molecules. Atoms in the order of the SMILES, hydrogens last

## CS(=O)(=O)[C@H]1CC(=O)OC1=O

17
positions, relaxed positions, forces, work
C 0.446 -4.238 -1.845 0.446 -4.238 -1.845 -0.0006 -0.0004 -0.0005 0.0000
S -1.405 -2.076 -0.130 -1.405 -2.076 -0.130 -0.0018 -0.0016 0.0006 0.0000
O -1.046 -2.492 2.521 -1.046 -2.492 2.521 0.0002 0.0003 -0.0004 0.0000
O -3.898 -2.026 -1.178 -3.898 -2.026 -1.178 0.0011 0.0004 0.0003 0.0000
C -0.024 0.959 -0.803 -0.024 0.959 -0.803 0.0013 0.0011 0.0006 0.0000
C -1.465 2.973 0.662 -1.465 2.973 0.662 -0.0005 0.0039 0.0051 0.0000
C 0.371 3.825 2.673 0.371 3.825 2.673 -0.0080 0.0746 0.0914 0.0000
O 0.022 5.401 4.530 0.053 5.257 4.361 0.0204 -0.0888 -0.1046 0.0155
O 2.713 2.696 2.260 2.713 2.696 2.260 -0.0104 0.0116 0.0103 0.0000
C 2.642 1.084 0.251 2.642 1.084 0.251 -0.0014 -0.0036 -0.0049 0.0000
O 4.458 -0.024 -0.484 4.458 -0.024 -0.484 -0.0007 0.0016 0.0016 0.0000
H 0.229 -3.853 -3.850 0.229 -3.853 -3.850 0.0001 0.0000 0.0002 0.0000
H -0.326 -6.089 -1.384 -0.326 -6.089 -1.384 0.0002 0.0007 0.0000 0.0000
H 2.402 -4.082 -1.249 2.402 -4.082 -1.249 0.0004 -0.0001 0.0001 0.0000
H -0.011 1.206 -2.843 -0.011 1.206 -2.843 0.0000 0.0002 0.0004 0.0000
H -1.950 4.590 -0.510 -1.950 4.590 -0.510 -0.0002 0.0002 -0.0001 0.0000
H -3.189 2.290 1.548 -3.189 2.290 1.548 -0.0002 0.0001 0.0000 0.0000

Sum of the work: 0.0155 hartree. Energy above the relaxed shape: 0.0179 hartree

## CC#C[C@H]1N[C@@H]1c1ccc(N)cc1

25
positions, relaxed positions, forces, work
C -2.164 0.505 -10.109 -2.074 0.568 -10.165 0.0252 0.0429 -0.0031 0.0026
C -2.238 0.227 -7.325 -2.141 0.225 -7.429 -0.0049 -0.0009 -0.0273 0.0012
C -2.370 -0.060 -5.071 -2.206 -0.036 -5.163 0.0086 0.0152 -0.0758 0.0044
C -2.334 -0.353 -2.560 -2.289 -0.395 -2.468 0.0175 -0.0431 0.1062 0.0062
N -2.280 -3.105 -1.591 -2.325 -2.984 -1.432 -0.0335 0.2280 0.2486 0.0343
C -0.005 -1.376 -1.116 -0.037 -1.449 -1.126 -0.0456 -0.0169 0.0057 0.0013
C 0.756 -0.689 1.584 0.628 -0.627 1.469 -0.0762 -0.0112 -0.0527 0.0076
C 2.980 0.445 1.997 2.958 0.505 1.935 0.0301 0.0068 -0.0339 0.0009
C 3.515 1.291 4.378 3.601 1.342 4.336 0.0676 0.0310 -0.0050 0.0038
C 1.930 1.089 6.340 1.915 1.057 6.343 -0.0243 -0.0115 0.0159 0.0004
N 2.558 1.995 8.742 2.509 1.988 8.744 0.0539 0.0260 -0.0259 -0.0014
C -0.425 -0.039 5.748 -0.422 -0.077 5.882 -0.0349 0.0041 0.1163 0.0077
C -1.164 -0.778 3.466 -1.050 -0.912 3.478 0.0254 -0.0262 -0.0360 0.0030
H -3.403 -0.788 -11.117 -3.326 -0.767 -11.101 0.0056 -0.0029 0.0018 0.0002
H -0.094 0.442 -10.768 -0.170 0.287 -10.893 -0.0329 -0.0080 0.0067 0.0015
H -2.752 2.529 -10.676 -2.677 2.469 -10.665 0.0049 -0.0313 0.0115 0.0012
H -3.455 0.892 -1.406 -3.461 0.909 -1.416 -0.0074 -0.0011 0.0020 0.0000
H -2.062 -4.068 -2.802 -2.075 -4.216 -2.879 0.0488 -0.1787 -0.2327 0.0219
H 1.455 -1.874 -2.322 1.549 -1.889 -2.344 0.0315 -0.0029 -0.0204 0.0017
H 4.287 0.749 0.340 4.295 0.735 0.403 -0.0124 -0.0050 0.0253 0.0008
H 5.366 2.214 4.676 5.420 2.219 4.662 -0.0106 -0.0055 -0.0002 -0.0003
H 4.492 2.176 9.209 4.376 2.087 9.095 -0.0350 -0.0044 -0.0192 0.0033
H 1.734 1.215 10.142 1.599 1.104 10.162 -0.0317 -0.0250 0.0392 0.0039
H -1.798 -0.470 7.523 -1.747 -0.313 7.422 0.0313 0.0150 -0.0435 0.0042
H -2.881 -1.847 3.174 -2.848 -1.825 3.142 -0.0009 0.0055 -0.0038 0.0001

Sum of the work: 0.1103 hartree. Energy above the relaxed shape: 0.1003 hartree